Calculated reaction enthalpies from bond strengths (gas phase, 298.15 K, bond dissociation enthalpies in kJ/mol, machine-learned potential, ±3 kJ/mol)

O=[N+]([O-])c1ccc(C2C=CNC=C2)cc1 + hydrogen chloride, Cl -> O=[N+]([O-])c1ccc(C2(Cl)C=CNC=C2)cc1 + hydrogen, [H][H]: ΔH 47.4 kJ/mol
  broken: C-H in O=[N+]([O-])c1ccc(C2C=CNC=C2)cc1 267.3, Cl-H in hydrogen chloride, Cl 431.1
  formed: C-Cl in O=[N+]([O-])c1ccc(C2(Cl)C=CNC=C2)cc1 215.6, H-H in hydrogen, [H][H] 435.4